# Calculated geometry and vibrations (isolated molecules, Å, at the energy minimum)

## C=C(S)CO/C=C/c1ccc(C#N)cc1, C12H11NOS

Frequencies (harmonic, cm-1): 28, 29, 54, 65, 110, 141, 165, 182, 214, 237, 274, 319, 361, 376, 405, 408, 452, 482, 538, 552, 559, 604, 657, 657, 708, 735, 763, 821, 849, 864, 883, 894, 934, 953, 965, 975, 988, 997, 1038, 1043, 1129, 1182, 1199, 1226, 1239, 1266, 1297, 1310, 1332, 1347, 1371, 1391, 1441, 1444, 1490, 1548, 1601, 1657, 1663, 1692, 2278, 2710, 3043, 3117, 3148, 3184, 3190, 3201, 3204, 3209, 3210, 3242
Zero-point energy: 519.4 kJ/mol
Entropy at 298.15 K (vibrations below 60 cm^-1 counted as 60): 508.8 J/(mol K)
Rotational constants (GHz): 1.468, 0.195, 0.186

26
C=C(S)CO/C=C/c1ccc(C#N)cc1 C12H11NOS
C -0.8318 0.4772 3.7578
C 0.4304 0.1752 3.4445
S 1.7335 1.3237 3.7190
C 0.8139 -1.2055 2.9781
O 1.7749 -1.2180 1.9313
C 1.3547 -0.8771 0.6901
C 0.1411 -0.4457 0.3224
C -0.1917 -0.1176 -1.0661
C 0.4840 -0.6761 -2.1590
C 0.1618 -0.3151 -3.4560
C -0.8627 0.6054 -3.6901
C -1.2015 0.9736 -5.0331
N -1.4723 1.2697 -6.1199
C -1.5627 1.1527 -2.6141
C -1.2271 0.7889 -1.3199
H -1.1067 1.4432 4.1551
H -1.6126 -0.2612 3.6355
H 2.6036 0.7337 2.8922
H -0.0817 -1.7490 2.6685
H 1.2972 -1.7407 3.7927
H 2.1647 -0.9877 -0.0174
H -0.6239 -0.2593 1.0622
H 1.2528 -1.4180 -1.9960
H 0.6872 -0.7522 -4.2925
H -2.3599 1.8581 -2.7979
H -1.7653 1.2218 -0.4873

## C=C(S)CO/C=C\c1ccc(C#N)cc1, C12H11NOS

Frequencies (harmonic, cm-1): 10, 32, 49, 64, 100, 111, 154, 212, 233, 240, 279, 321, 365, 386, 395, 410, 432, 521, 547, 562, 584, 650, 658, 675, 712, 736, 772, 784, 831, 853, 865, 908, 936, 947, 955, 978, 993, 996, 1039, 1062, 1121, 1137, 1199, 1223, 1231, 1238, 1272, 1310, 1324, 1349, 1386, 1436, 1443, 1458, 1496, 1546, 1598, 1656, 1666, 1703, 2277, 2697, 3041, 3122, 3150, 3163, 3184, 3192, 3203, 3210, 3240, 3245
Zero-point energy: 519.6 kJ/mol
Entropy at 298.15 K (vibrations below 60 cm^-1 counted as 60): 509.0 J/(mol K)
Rotational constants (GHz): 1.245, 0.222, 0.206

26
C=C(S)CO/C=C\c1ccc(C#N)cc1 C12H11NOS
C 0.5747 0.9103 -4.4983
C 0.7980 1.1617 -3.2061
S 2.3152 0.7056 -2.4377
C -0.1849 1.9282 -2.3687
O -0.4727 1.2705 -1.1356
C -1.1597 0.1077 -1.2727
C -1.2771 -0.8036 -0.2977
C -0.6905 -0.7975 1.0385
C 0.0009 0.2940 1.5861
C 0.5467 0.2189 2.8578
C 0.4114 -0.9463 3.6143
C 0.9794 -1.0202 4.9280
N 1.4404 -1.0804 5.9892
C -0.2821 -2.0379 3.0885
C -0.8240 -1.9556 1.8180
H 1.2921 0.3814 -5.1084
H -0.3341 1.2581 -4.9696
H 1.8162 0.6248 -1.1978
H 0.2272 2.8928 -2.0810
H -1.1077 2.0809 -2.9330
H -1.6268 -0.0495 -2.2379
H -1.8729 -1.6690 -0.5536
H 0.1023 1.2033 1.0164
H 1.0767 1.0639 3.2728
H -0.3893 -2.9384 3.6755
H -1.3594 -2.8036 1.4129

## C=C([SiH3])CO/C=C\Br, C5H9BrOSi

Frequencies (harmonic, cm-1): 25, 51, 90, 120, 137, 182, 281, 310, 352, 429, 488, 598, 622, 648, 694, 714, 737, 762, 887, 939, 956, 963, 968, 970, 994, 1055, 1134, 1222, 1258, 1306, 1353, 1388, 1454, 1500, 1656, 1693, 2252, 2256, 2269, 3020, 3107, 3118, 3158, 3212, 3257
Zero-point energy: 326.5 kJ/mol
Entropy at 298.15 K (vibrations below 60 cm^-1 counted as 60): 428.0 J/(mol K)
Rotational constants (GHz): 2.314, 0.520, 0.464

17
C=C([SiH3])CO/C=C\Br C5H9BrOSi
C -1.3510 -1.6429 0.9689
C -0.9750 -0.4104 0.6087
Si -1.7514 0.4621 -0.8530
C 0.0969 0.3098 1.3792
O 1.0153 0.9693 0.5046
C 1.7896 0.1284 -0.2162
C 2.4633 0.5144 -1.2964
Br 2.3636 2.2610 -1.9669
H -0.8820 -2.1591 1.8002
H -2.1432 -2.1693 0.4538
H -2.8718 -0.3748 -1.3250
H -0.7703 0.6409 -1.9379
H -2.2562 1.7853 -0.4366
H 0.6358 -0.3727 2.0433
H -0.3314 1.1123 1.9769
H 1.8615 -0.8961 0.1323
H 3.1061 -0.1581 -1.8361

## C=C([SiH3])CO/C=C/C1CC1, C8H14OSi

Frequencies (harmonic, cm-1): 36, 40, 82, 97, 136, 150, 170, 208, 292, 299, 350, 410, 450, 473, 613, 645, 655, 711, 751, 785, 818, 830, 855, 924, 942, 957, 963, 965, 971, 988, 1017, 1037, 1045, 1052, 1082, 1125, 1142, 1204, 1228, 1236, 1244, 1274, 1324, 1357, 1389, 1412, 1459, 1471, 1510, 1515, 1662, 1705, 2247, 2251, 2269, 2994, 3044, 3120, 3143, 3145, 3155, 3181, 3209, 3213, 3233, 3246
Zero-point energy: 517.4 kJ/mol
Entropy at 298.15 K (vibrations below 60 cm^-1 counted as 60): 455.4 J/(mol K)
Rotational constants (GHz): 2.958, 0.407, 0.380

24
C=C([SiH3])CO/C=C/C1CC1 C8H14OSi
C -0.7019 3.3120 -2.0768
C 0.0549 2.2533 -1.7690
Si 1.7310 1.9911 -2.5493
C -0.4427 1.2193 -0.8048
O 0.6451 0.8580 0.0342
C 0.4125 -0.1430 0.9208
C -0.7234 -0.8208 1.1063
C -0.8451 -1.9136 2.1005
C -0.7533 -3.3501 1.6530
C 0.3376 -2.7493 2.4960
H -1.6670 3.4754 -1.6094
H -0.3836 4.0435 -2.8075
H 2.8257 2.2248 -1.5918
H 1.8605 2.9411 -3.6726
H 1.8309 0.6078 -3.0572
H -1.2752 1.5950 -0.2025
H -0.7826 0.3287 -1.3457
H 1.3017 -0.3486 1.4988
H -1.6081 -0.5854 0.5294
H -1.5664 -1.7344 2.8879
H -1.4153 -4.0702 2.1092
H -0.5295 -3.5209 0.6107
H 0.4115 -3.0594 3.5267
H 1.2824 -2.5543 2.0131

## C=C([SiH3])CO/C=C/C1CCC1, C9H16OSi

Frequencies (harmonic, cm-1): 30, 43, 70, 89, 102, 140, 154, 172, 265, 287, 298, 352, 387, 424, 473, 557, 634, 654, 672, 711, 750, 784, 822, 825, 914, 937, 942, 948, 957, 959, 964, 970, 987, 997, 1013, 1039, 1045, 1105, 1192, 1201, 1210, 1244, 1248, 1254, 1256, 1270, 1274, 1282, 1307, 1346, 1388, 1404, 1459, 1482, 1491, 1509, 1517, 1661, 1702, 2247, 2251, 2269, 2993, 3043, 3047, 3052, 3058, 3068, 3114, 3116, 3120, 3132, 3170, 3193, 3213
Zero-point energy: 593.7 kJ/mol
Entropy at 298.15 K (vibrations below 60 cm^-1 counted as 60): 476.5 J/(mol K)
Rotational constants (GHz): 2.787, 0.302, 0.288

27
C=C([SiH3])CO/C=C/C1CCC1 C9H16OSi
C -4.3519 0.2470 -0.0932
C -3.3320 -0.6170 -0.1401
Si -3.6185 -2.4518 -0.3382
C -1.9201 -0.1332 -0.0003
O -1.1234 -0.8676 -0.9189
C 0.2110 -0.6211 -0.8813
C 0.8633 0.2445 -0.1001
C 2.3392 0.4105 -0.1627
C 2.9316 1.8340 -0.3242
C 4.0823 1.4155 0.6152
C 3.1677 0.2898 1.1422
H -4.1887 1.3152 0.0020
H -5.3797 -0.0866 -0.1420
H -3.2276 -2.9285 -1.6760
H -2.8414 -3.1909 0.6771
H -5.0598 -2.7043 -0.1374
H -1.5527 -0.3208 1.0152
H -1.8380 0.9387 -0.2042
H 0.7295 -1.2390 -1.6020
H 0.3319 0.8610 0.6148
H 2.7618 -0.2486 -0.9240
H 2.2829 2.5678 0.1558
H 3.1719 2.1739 -1.3293
H 4.4519 2.1485 1.3277
H 4.9223 1.0100 0.0532
H 3.6076 -0.6774 1.3761
H 2.5790 0.6304 1.9948

## C=C([SiH3])CO/C=C\C1CCC1, C9H16OSi

Frequencies (harmonic, cm-1): 29, 42, 46, 77, 98, 134, 168, 197, 234, 284, 326, 352, 388, 476, 541, 596, 613, 649, 683, 721, 752, 768, 794, 796, 912, 933, 938, 939, 949, 954, 956, 967, 971, 977, 1000, 1039, 1051, 1111, 1127, 1184, 1202, 1231, 1252, 1255, 1261, 1264, 1280, 1287, 1309, 1346, 1380, 1444, 1457, 1482, 1491, 1500, 1517, 1656, 1717, 2246, 2253, 2265, 3010, 3052, 3055, 3066, 3083, 3096, 3114, 3116, 3117, 3132, 3146, 3172, 3209
Zero-point energy: 593.6 kJ/mol
Entropy at 298.15 K (vibrations below 60 cm^-1 counted as 60): 475.8 J/(mol K)
Rotational constants (GHz): 1.769, 0.464, 0.406

27
C=C([SiH3])CO/C=C\C1CCC1 C9H16OSi
C 3.8426 1.0539 0.4823
C 2.7360 1.0010 -0.2677
Si 2.3811 -0.4576 -1.3796
C 1.7351 2.1237 -0.2358
O 0.4020 1.6309 -0.1463
C 0.1046 1.0807 1.0691
C -0.8668 0.1816 1.2243
C -1.6981 -0.3838 0.1328
C -3.2432 -0.3150 0.2533
C -3.3118 -1.7112 -0.4002
C -1.8462 -1.9241 0.0335
H 4.5895 0.2716 0.4515
H 4.0377 1.8897 1.1465
H 1.2081 -1.2188 -0.9117
H 2.1206 0.0141 -2.7551
H 3.5703 -1.3324 -1.3724
H 1.9405 2.8090 0.5934
H 1.7634 2.6882 -1.1670
H 0.6939 1.4493 1.9020
H -1.0609 -0.1544 2.2360
H -1.3853 0.0204 -0.8294
H -3.5424 -0.3591 1.3011
H -3.7526 0.5157 -0.2300
H -4.0604 -2.4107 -0.0359
H -3.3930 -1.6342 -1.4834
H -1.7917 -2.3742 1.0256
H -1.1731 -2.4544 -0.6368